## Computed deprotonation enthalpies of O=S(=O)(c1n[nH]c(B(O)O)n1)c1ncns1 (gas phase, 298.15 K, machine-learned potential, ±0.6 kcal/mol)

| ion formed | atom | deprotonation enthalpy (kcal/mol) |
| --- | --- | --- |
| O=S(=O)(c1n[n-]c(B(O)O)n1)c1ncns1 | N | 320.2 |
| O=S(=O)(c1n[nH]c(B([O-])O)n1)c1ncns1 | O | 334.0 |